# Vibrations of CC(C)CC[C@@H](Br)C1CCC1, C10H19Br (computed, isolated molecules, harmonic)

Harmonic vibrations (cm^-1): 26, 49, 80, 83, 115, 132, 159, 212, 234, 248, 266, 303, 326, 389, 402, 455, 513, 620, 647, 778, 789, 796, 844, 909, 930, 940, 950, 962, 971, 981, 992, 1026, 1068, 1084, 1104, 1133, 1156, 1183, 1204, 1206, 1217, 1227, 1257, 1261, 1263, 1273, 1286, 1289, 1321, 1337, 1366, 1378, 1401, 1408, 1415, 1424, 1476, 1481, 1490, 1492, 1497, 1503, 1511, 1516, 1519, 3006, 3008, 3015, 3026, 3029, 3050, 3054, 3060, 3061, 3071, 3073, 3087, 3098, 3103, 3110, 3115, 3117, 3126, 3138
Zero-point energy: 170.4 kcal/mol
Entropy at 298.15 K (vibrations below 60 cm^-1 counted as 60): 487.0 J/(mol K)
Rotational constants (GHz): 1.012, 0.408, 0.316